Computed bond lengths and angles (gas phase, atoms numbered as in the SMILES, hydrogens last)

**N[C@@H]1CC[C@@H](S)[C@H]2SC[C@@H](NO)[C@@H]3NCC[C@@]123**

bond: length (Å)
- N1-C2: 1.467
- C2-C3: 1.535
- C3-C4: 1.528
- C4-C5: 1.532
- C5-S6: 1.824
- C5-C7: 1.519
- C7-S8: 1.813
- S8-C9: 1.834
- C9-C10: 1.544
- C10-N11: 1.463
- N11-O12: 1.444
- C10-C13: 1.518
- C13-N14: 1.456
- N14-C15: 1.496
- C15-C16: 1.557
- C16-C17: 1.541
- C17-C2: 1.551
- C17-C7: 1.533
- C17-C13: 1.536

angle: value (degrees)
- N1-C2-C3: 110.0
- N1-C2-C17: 112.4
- C3-C2-C17: 108.8
- C2-C3-C4: 114.7
- C3-C4-C5: 113.0
- C4-C5-S6: 109.5
- C4-C5-C7: 106.9
- S6-C5-C7: 115.7
- C5-C7-S8: 115.0
- C5-C7-C17: 116.3
- S8-C7-C17: 113.1
- C7-S8-C9: 95.9
- S8-C9-C10: 114.7
- C9-C10-N11: 109.2

**OCCc1cccc(F)c1**

bond: length (Å)
- O1-C2: 1.415
- C2-C3: 1.526
- C3-C4: 1.503
- C4:C5: 1.395
- C5:C6: 1.392
- C6:C7: 1.389
- C7:C8: 1.384
- C8-F9: 1.343
- C8:C10: 1.381
- C10:C4: 1.396

angle: value (degrees)
- O1-C2-C3: 112.4
- C2-C3-C4: 111.3
- C3-C4-C5: 121.0
- C3-C4-C10: 120.1
- C5-C4-C10: 118.9
- C4-C5-C6: 120.7
- C5-C6-C7: 120.6
- C6-C7-C8: 117.9
- C7-C8-F9: 118.7
- C7-C8-C10: 122.7
- F9-C8-C10: 118.6
- C8-C10-C4: 119.2

**C=C(C)CC(=O)N(C)CSC**

bond: length (Å)
- C1=C2: 1.335
- C2-C3: 1.499
- C2-C4: 1.510
- C4-C5: 1.521
- C5=O6: 1.223
- C5-N7: 1.364
- N7-C8: 1.452
- N7-C9: 1.444
- C9-S10: 1.810
- S10-C11: 1.801

angle: value (degrees)
- C1-C2-C3: 122.3
- C1-C2-C4: 121.2
- C3-C2-C4: 116.4
- C2-C4-C5: 111.8
- C4-C5-O6: 120.4
- C4-C5-N7: 117.4
- O6-C5-N7: 122.2
- C5-N7-C8: 124.4
- C5-N7-C9: 118.6
- C8-N7-C9: 117.0
- N7-C9-S10: 114.0
- C9-S10-C11: 98.7

**C=C(CO/C=C/C(=O)OC)N(C)C**

bond: length (Å)
- C1=C2: 1.345
- C2-C3: 1.499
- C3-O4: 1.433
- O4-C5: 1.336
- C5=C6: 1.342
- C6-C7: 1.467
- C7=O8: 1.209
- C7-O9: 1.348
- O9-C10: 1.430
- C2-N11: 1.392
- N11-C12: 1.455
- N11-C13: 1.446

angle: value (degrees)
- C1-C2-C3: 118.7
- C1-C2-N11: 124.8
- C3-C2-N11: 116.3
- C2-C3-O4: 109.0
- C3-O4-C5: 116.1
- O4-C5-C6: 127.7
- C5-C6-C7: 117.8
- C6-C7-O8: 126.3
- C6-C7-O9: 110.7
- O8-C7-O9: 123.0
- C7-O9-C10: 114.2
- C2-N11-C12: 117.9
- C2-N11-C13: 115.7
- C12-N11-C13: 112.9

**O[C@@H]1C[C@H](CCc2ccccc2)C[C@@](OC(F)(F)F)(C(F)(F)F)C1**

bond: length (Å)
- O1-C2: 1.422
- C2-C3: 1.519
- C3-C4: 1.526
- C4-C5: 1.527
- C5-C6: 1.533
- C6-C7: 1.506
- C7:C8: 1.393
- C8:C9: 1.392
- C9:C10: 1.389
- C10:C11: 1.392
- C11:C12: 1.389
- C4-C13: 1.532
- C13-C14: 1.529
- C14-O15: 1.452
- O15-C16: 1.337
- C16-F17: 1.340
- C16-F18: 1.337
- C16-F19: 1.321
- C14-C20: 1.539
- C20-F21: 1.331
- C20-F22: 1.332
- C20-F23: 1.338
- C14-C24: 1.526
- C24-C2: 1.520
- C12:C7: 1.397

angle: value (degrees)
- O1-C2-C3: 111.9
- O1-C2-C24: 105.0
- C3-C2-C24: 111.0
- C2-C3-C4: 111.4
- C3-C4-C5: 112.4
- C3-C4-C13: 109.8
- C5-C4-C13: 108.7
- C4-C5-C6: 114.3
- C5-C6-C7: 112.8
- C6-C7-C8: 121.0
- C6-C7-C12: 120.6
- C8-C7-C12: 118.4
- C7-C8-C9: 121.0
- C8-C9-C10: 120.0

**C=C[C@@H](C(=O)O)c1ccccc1**

bond: length (Å)
- C1=C2: 1.330
- C2-C3: 1.502
- C3-C4: 1.513
- C4=O5: 1.203
- C4-O6: 1.347
- C3-C7: 1.521
- C7:C8: 1.392
- C8:C9: 1.391
- C9:C10: 1.390
- C10:C11: 1.391
- C11:C12: 1.390
- C12:C7: 1.395

angle: value (degrees)
- C1-C2-C3: 123.1
- C2-C3-C4: 110.7
- C2-C3-C7: 111.3
- C4-C3-C7: 108.6
- C3-C4-O5: 125.4
- C3-C4-O6: 111.6
- O5-C4-O6: 122.9
- C3-C7-C8: 119.9
- C3-C7-C12: 120.8
- C8-C7-C12: 119.3
- C7-C8-C9: 120.5
- C8-C9-C10: 120.1
- C9-C10-C11: 119.7
- C10-C11-C12: 120.2